**Calculated tautomers (isolated molecules, 298.15 K, ±0.17 to 0.4 kcal/mol)**

{"tautomer_a": "FC(F)c1cnn[nH]1", "tautomer_b": "FC(F)c1c[nH]nn1", "delta_h_a_to_b_kcal_per_mol": -1.9, "delta_g_a_to_b_kcal_per_mol": -1.8, "b_at_equilibrium": 96}
{"tautomer_a": "FC(F)c1cnn[nH]1", "tautomer_b": "FC(F)c1cn[nH]n1", "delta_h_a_to_b_kcal_per_mol": -5.0, "delta_g_a_to_b_kcal_per_mol": -4.9, "b_at_equilibrium": ">99"}
{"tautomer_a": "N#CCC=O", "tautomer_b": "N#CC=CO", "delta_h_a_to_b_kcal_per_mol": 1.1, "delta_g_a_to_b_kcal_per_mol": 2.0, "b_at_equilibrium": 4}
{"tautomer_a": "C=C(C)C1CCC(=O)N1", "tautomer_b": "C=C(C)C1CCC(O)=N1", "delta_h_a_to_b_kcal_per_mol": 11.9, "delta_g_a_to_b_kcal_per_mol": 11.9, "b_at_equilibrium": "<1"}
{"tautomer_a": "C=C(C)C1CCC(=O)N1", "tautomer_b": "C=C(C)C1CC=C(O)N1", "delta_h_a_to_b_kcal_per_mol": 26.9, "delta_g_a_to_b_kcal_per_mol": 26.6, "b_at_equilibrium": "<1"}
{"tautomer_a": "NCC(O)=CC(=O)CS", "tautomer_b": "N=CC(O)CC(O)=CS", "delta_h_a_to_b_kcal_per_mol": 13.9, "delta_g_a_to_b_kcal_per_mol": 14.6, "b_at_equilibrium": "<1"}
{"tautomer_a": "NCC(O)=CC(=O)CS", "tautomer_b": "NCC(=O)CC(O)=CS", "delta_h_a_to_b_kcal_per_mol": 8.1, "delta_g_a_to_b_kcal_per_mol": 7.3, "b_at_equilibrium": "<1"}
{"tautomer_a": "NCC(O)=CC(=O)CS", "tautomer_b": "NC=C(O)C=C(O)CS", "delta_h_a_to_b_kcal_per_mol": 10.8, "delta_g_a_to_b_kcal_per_mol": 11.0, "b_at_equilibrium": "<1"}
{"tautomer_a": "NCC(O)=CC(=O)CS", "tautomer_b": "N=CC(O)CC(=O)CS", "delta_h_a_to_b_kcal_per_mol": 7.9, "delta_g_a_to_b_kcal_per_mol": 8.1, "b_at_equilibrium": "<1"}
{"tautomer_a": "CS(=O)C(=O)C1CC1", "tautomer_b": "CS(=O)C(O)=C1CC1", "delta_h_a_to_b_kcal_per_mol": 20.5, "delta_g_a_to_b_kcal_per_mol": 20.7, "b_at_equilibrium": "<1"}
{"tautomer_a": "N=CS", "tautomer_b": "NC=S", "delta_h_a_to_b_kcal_per_mol": -8.9, "delta_g_a_to_b_kcal_per_mol": -8.9, "b_at_equilibrium": ">99"}
{"tautomer_a": "O=C(NCS)NCCO", "tautomer_b": "OCCN=C(O)NCS", "delta_h_a_to_b_kcal_per_mol": 16.1, "delta_g_a_to_b_kcal_per_mol": 16.1, "b_at_equilibrium": "<1"}
{"tautomer_a": "O=C(NCS)NCCO", "tautomer_b": "OCCNC(O)=NCS", "delta_h_a_to_b_kcal_per_mol": 14.1, "delta_g_a_to_b_kcal_per_mol": 14.5, "b_at_equilibrium": "<1"}
{"tautomer_a": "O=CC1CCN(O)CC1", "tautomer_b": "OC=C1CCN(O)CC1", "delta_h_a_to_b_kcal_per_mol": 7.9, "delta_g_a_to_b_kcal_per_mol": 8.0, "b_at_equilibrium": "<1"}
{"tautomer_a": "O=C=CC=CC1CCC1", "tautomer_b": "OC#CC=CC1CCC1", "delta_h_a_to_b_kcal_per_mol": 31.0, "delta_g_a_to_b_kcal_per_mol": 29.7, "b_at_equilibrium": "<1"}
{"tautomer_a": "C=CC1CCCC1C=O", "tautomer_b": "C=CC1CCCC1=CO", "delta_h_a_to_b_kcal_per_mol": 5.6, "delta_g_a_to_b_kcal_per_mol": 6.2, "b_at_equilibrium": "<1"}
{"tautomer_a": "Oc1ccsn1", "tautomer_b": "O=c1ccs[nH]1", "delta_h_a_to_b_kcal_per_mol": 5.2, "delta_g_a_to_b_kcal_per_mol": 4.4, "b_at_equilibrium": "<1"}
{"tautomer_a": "Cc1nccc(CN)n1", "tautomer_b": "C=C1N=CC=C(CN)N1", "delta_h_a_to_b_kcal_per_mol": 22.5, "delta_g_a_to_b_kcal_per_mol": 23.2, "b_at_equilibrium": "<1"}
{"tautomer_a": "Cc1nccc(CN)n1", "tautomer_b": "C=C1N=C(CN)C=CN1", "delta_h_a_to_b_kcal_per_mol": 22.8, "delta_g_a_to_b_kcal_per_mol": 22.9, "b_at_equilibrium": "<1"}